Conformers, calculated (isolated molecules, atoms numbered as in the SMILES, hydrogens last, ±0.1 kcal/mol):

**CC(=O)N[C@H]1N[C@]2(Cc3cnccn3)CC[C@H]2C[C@H]1C(C)C**

{"conformer": "1", "shape": "C1-C2-N4-C5 173°; C2-N4-C5-N6 68°; N6-C7-C8-C9 -50°; C7-C8-C9-C10 -35°; C18-C19-C20-C21 -57°; N4 on C5 axial; C8 on C7 axial; C15 on C7 equatorial; C16 on C17 equatorial; C20 on C19 equatorial", "energy_above_the_lowest_kcal_per_mol": 0.00}
{"conformer": "2", "shape": "C1-C2-N4-C5 -175°; C2-N4-C5-N6 71°; N6-C7-C8-C9 -66°; C7-C8-C9-C10 -100°; C18-C19-C20-C21 -56°; N4 on C5 axial; C8 on C7 axial; C15 on C7 equatorial; C16 on C17 equatorial; C20 on C19 equatorial", "energy_above_the_lowest_kcal_per_mol": 0.08}
{"conformer": "3", "shape": "C1-C2-N4-C5 176°; C2-N4-C5-N6 67°; N6-C7-C8-C9 -54°; C7-C8-C9-C10 -29°; C18-C19-C20-C21 180°; N4 on C5 axial; C8 on C7 axial; C15 on C7 equatorial; C16 on C17 equatorial; C20 on C19 equatorial", "energy_above_the_lowest_kcal_per_mol": 0.35}
{"conformer": "4", "shape": "C1-C2-N4-C5 172°; C2-N4-C5-N6 76°; N6-C7-C8-C9 -75°; C7-C8-C9-C10 81°; C18-C19-C20-C21 -180°; N4 on C5 axial; C8 on C7 axial; C15 on C7 equatorial; C16 on C17 equatorial; C20 on C19 equatorial", "energy_above_the_lowest_kcal_per_mol": 1.46}
{"conformer": "5", "shape": "C1-C2-N4-C5 -177°; C2-N4-C5-N6 70°; N6-C7-C8-C9 -65°; C7-C8-C9-C10 -98°; C18-C19-C20-C21 -178°; N4 on C5 axial; C8 on C7 axial; C15 on C7 equatorial; C16 on C17 equatorial; C20 on C19 equatorial", "energy_above_the_lowest_kcal_per_mol": 2.23}

**CC(=O)N[C@H]1N[C@]2(Cc3cnccn3)CC[C@@H]2C[C@H]1C(C)C**

{"conformer": "1", "shape": "C1-C2-N4-C5 15°; C2-N4-C5-N6 73°; N6-C7-C8-C9 -68°; C7-C8-C9-C10 -109°; C18-C19-C20-C21 175°; hydrogen bond N6-H···N14 2.26 Å", "energy_above_the_lowest_kcal_per_mol": 0.00}
{"conformer": "2", "shape": "C1-C2-N4-C5 175°; C2-N4-C5-N6 68°; N6-C7-C8-C9 68°; C7-C8-C9-C10 -95°; C18-C19-C20-C21 -67°", "energy_above_the_lowest_kcal_per_mol": 1.72}
{"conformer": "3", "shape": "C1-C2-N4-C5 176°; C2-N4-C5-N6 155°; N6-C7-C8-C9 -59°; C7-C8-C9-C10 93°; C18-C19-C20-C21 52°", "energy_above_the_lowest_kcal_per_mol": 2.59}
{"conformer": "4", "shape": "C1-C2-N4-C5 -171°; C2-N4-C5-N6 109°; N6-C7-C8-C9 177°; C7-C8-C9-C10 -94°; C18-C19-C20-C21 -54°", "energy_above_the_lowest_kcal_per_mol": 3.14}
{"conformer": "5", "shape": "C1-C2-N4-C5 179°; C2-N4-C5-N6 151°; N6-C7-C8-C9 -178°; C7-C8-C9-C10 -95°; C18-C19-C20-C21 52°", "energy_above_the_lowest_kcal_per_mol": 4.12}